Relaxed molecules: calculated positions (Å); atoms in the order of the SMILES, hydrogens last

atom,x (Å),y (Å),z (Å)
C1,-0.071,-1.387,-2.455
C2,0.727,-0.843,-1.277
C3,2.015,-0.186,-1.773
C4,1.068,-1.990,-0.314
C5,-0.128,0.141,-0.488
O6,-1.340,0.136,-0.568
C7,0.565,1.108,0.455
C8,-0.440,1.786,1.366
C9,-1.168,0.761,2.205
O10,-0.646,-0.275,2.552
C11,-2.608,1.033,2.577
Cl12,-2.834,2.701,3.164
H13,-0.988,-1.863,-2.117
H14,0.529,-2.120,-2.995
H15,-0.343,-0.588,-3.145
H16,2.593,-0.910,-2.347
H17,1.801,0.663,-2.424
H18,2.641,0.160,-0.951
H19,1.636,-1.642,0.547
H20,1.666,-2.735,-0.840
H21,0.159,-2.468,0.050
H22,1.315,0.568,1.033
H23,1.101,1.849,-0.142
H24,0.061,2.478,2.046
H25,-1.162,2.366,0.797
H26,-3.224,0.913,1.688
H27,-2.922,0.349,3.356

SMILES: CC(C)(C)C(=O)CCC(=O)CCl

atom,x (Å),y (Å),z (Å)
N1,0.439,-1.549,-1.557
C2,-0.559,-0.862,-0.753
C3,-1.336,0.097,-1.641
Cl4,-2.262,-0.788,-2.888
C5,0.097,-0.051,0.340
C6,-0.556,0.164,1.550
C7,0.053,0.952,2.517
N8,1.247,1.529,2.359
C9,1.865,1.317,1.194
C10,1.341,0.546,0.164
H11,0.919,-2.245,-1.000
H12,-0.017,-2.035,-2.318
H13,-1.283,-1.539,-0.285
H14,-0.655,0.766,-2.160
H15,-2.054,0.668,-1.060
H16,-1.523,-0.283,1.744
H17,-0.438,1.127,3.465
H18,2.833,1.789,1.080
H19,1.890,0.398,-0.754

SMILES: N[C@H](CCl)c1ccncc1